Geometry, computed (gas phase, Å, at the energy minimum):

OCC/C=C\C=N/c1ccncc1, C10H12N2O:

Rotational constants (GHz): 2.098, 0.334, 0.321

25
C10H12N2O
H -1.21 -2.81 -3.74
C 1.81 -1.99 -2.92
C -0.41 -2.22 -3.31
H -0.99 -0.90 2.45
C 0.34 -0.28 -2.12
H -1.73 -0.67 -2.60
C 1.63 -0.78 -2.26
C -0.46 -0.09 0.61
H -0.24 -1.08 0.22
H 2.81 -2.39 -3.03
C -0.08 1.72 3.49
H -2.11 1.11 3.23
N 0.82 -2.71 -3.44
O 1.07 2.07 2.74
H -1.48 2.09 1.92
H 1.36 1.29 2.27
H -0.43 2.03 0.09
H 2.48 -0.23 -1.87
C -0.90 0.02 1.87
C -0.71 -1.02 -2.67
H 0.16 0.93 4.22
C -1.24 1.28 2.60
C -0.26 1.03 -0.30
N 0.11 0.97 -1.52
H -0.35 2.61 4.05

OCC/C=C\C=N\c1ccncc1, C10H12N2O:

Rotational constants (GHz): 1.825, 0.360, 0.315

25
C10H12N2O
C -2.11 2.53 -2.93
H -1.26 -2.65 0.36
C 0.07 1.50 -1.69
C 0.86 -1.18 2.73
O 2.48 -0.96 0.91
H -0.10 -3.13 2.38
C -0.69 -1.87 0.84
H 1.99 -1.59 0.37
N -1.23 -0.47 -0.99
C -1.12 0.78 -1.63
C -0.03 -2.13 1.99
H 0.81 -1.39 3.80
H -0.16 0.25 0.63
H 1.00 3.29 -2.43
H 0.97 1.12 -1.23
C 0.08 2.71 -2.37
H -3.17 0.76 -2.29
H -2.97 2.96 -3.43
C 2.31 -1.33 2.27
H 0.56 -0.15 2.58
N -0.98 3.24 -2.98
C -0.67 -0.59 0.15
H 2.95 -0.66 2.84
H 2.66 -2.35 2.44
C -2.23 1.30 -2.29

CC(C)(C)[C@](O)(C#N)CCl, C7H12ClNO:

Rotational constants (GHz): 1.632, 0.858, 0.741

22
C7H12ClNO
C -0.47 1.82 -0.80
C -1.35 -0.37 -1.42
H -2.23 -0.16 -0.83
C 0.70 -1.60 0.46
C -0.13 0.38 -0.88
H 1.47 -1.76 -0.30
H -1.15 -1.43 -1.45
H 1.10 -1.90 1.42
C 0.30 -0.13 0.53
H -1.18 1.08 1.57
O 0.98 0.20 -1.74
N -0.75 2.94 -0.73
C 1.50 0.70 0.99
H -0.15 -2.25 0.24
H -1.70 -0.59 1.29
H 2.33 0.60 0.30
Cl -1.71 0.14 -3.09
H 1.82 0.33 1.97
H 0.69 0.41 -2.64
H -0.49 -0.23 2.52
C -0.85 0.05 1.52
H 1.25 1.75 1.09

CC(C)c1ncccc1[Si](C)(C)C, C11H19NSi:

Rotational constants (GHz): 0.856, 0.612, 0.441

32
C11H19NSi
H 0.15 -3.32 1.65
H 2.97 -0.64 -0.01
H -2.47 -0.52 -3.53
H 0.82 3.50 -0.95
N -1.46 0.49 -2.06
H -2.17 2.71 -0.84
H 0.58 -0.38 3.51
C -1.85 -0.64 -2.65
H -0.03 2.71 -2.29
H 1.71 -2.91 2.34
C -1.54 2.53 0.03
Si 0.80 -0.97 1.13
C -0.69 0.41 -0.97
H 1.59 -3.29 0.63
H 0.30 1.57 0.51
H 2.41 0.89 0.66
C -0.30 1.74 -0.38
H -2.13 1.98 0.77
C -0.72 -1.98 -1.05
H -0.25 0.82 2.53
C 1.08 -2.79 1.46
H -0.44 -2.95 -0.67
C 0.54 2.54 -1.38
H 1.45 2.00 -1.64
H -1.85 -2.78 -2.70
C -0.04 -0.24 2.63
H 3.11 -0.33 1.72
C 2.47 -0.18 0.85
C -1.51 -1.90 -2.19
H -0.99 -0.75 2.81
C -0.28 -0.82 -0.40
H -1.26 3.49 0.46